Geometry and vibrations, calculated (gas phase, Å, at the energy minimum)

COC(=O)n1ncc(N[C@@H](Cl)NNc2nnsn2)n1, C6H8ClN9O2S:

27
COC(=O)n1ncc(N[C@@H](Cl)NNc2nnsn2)n1
N -0.8208 3.5297 1.8717
N 0.8929 -0.9834 -2.1451
C 0.9643 -2.1594 -2.9247
N 0.1916 -0.8884 -0.9959
H -1.6636 -0.5287 0.7043
C -0.5960 2.8105 2.9504
H 1.3082 -4.7109 -3.1968
N -0.1091 0.8840 0.5425
H -0.2958 -5.0506 -2.4862
N 0.5565 4.5578 3.6137
N -1.7891 0.9308 2.1479
N 0.1842 3.3677 3.9403
H -0.1595 -4.2114 -4.0580
C -1.0033 0.0919 1.3066
C 0.4117 0.3550 -0.6186
O 0.2723 -3.1268 -2.3415
C 0.2879 -4.3576 -3.0791
H -0.4996 0.9642 3.7411
H 1.6405 1.9916 -1.5880
H -0.3638 1.8616 0.5166
N -1.1022 1.5609 3.1866
N 1.5336 0.1243 -2.5207
Cl -0.0442 -1.1408 2.2836
C 1.2523 0.9892 -1.5686
O 1.5695 -2.2213 -3.9527
S -0.0562 4.9429 2.1278
H -2.5623 0.4171 2.5427

Harmonic vibrations (cm^-1): 22, 33, 40, 53, 64, 78, 88, 104, 147, 164, 178, 185, 207, 276, 320, 333, 367, 393, 429, 447, 473, 503, 526, 537, 550, 601, 632, 637, 700, 713, 754, 769, 773, 806, 836, 851, 853, 886, 907, 960, 1010, 1026, 1061, 1073, 1178, 1189, 1198, 1208, 1214, 1230, 1260, 1281, 1304, 1343, 1357, 1375, 1430, 1454, 1488, 1498, 1503, 1509, 1525, 1562, 1614, 1623, 1840, 3072, 3105, 3157, 3191, 3271, 3519, 3547, 3577
Zero-point energy: 5.020 eV
Entropy at 298.15 K (vibrations below 60 cm^-1 counted as 60): 577.9 J/(mol K)
Rotational constants (GHz): 0.705, 0.140, 0.123

Sc1cc(Cl)ccn1, C5H4ClNS:

12
Sc1cc(Cl)ccn1
Cl 2.2599 -1.4790 1.5752
C -0.3605 1.0881 0.0494
C 0.2869 -1.5389 -0.2683
H 1.2109 1.1740 1.5397
N -1.0509 0.3786 -0.8403
S -0.7751 2.7865 0.2521
C 0.9890 -0.7699 0.6516
H 0.5186 -2.5813 -0.4205
C -0.7194 -0.9087 -0.9829
C 0.6750 0.5637 0.8284
H -1.2949 -1.4633 -1.7118
H -1.7395 2.7503 -0.6728

Harmonic vibrations (cm^-1): 155, 192, 193, 257, 357, 404, 436, 440, 572, 705, 737, 812, 834, 878, 915, 986, 999, 1111, 1123, 1184, 1252, 1308, 1398, 1491, 1595, 1614, 2719, 3185, 3213, 3228
Zero-point energy: 2.126 eV
Entropy at 298.15 K (vibrations below 60 cm^-1 counted as 60): 355.9 J/(mol K)
Rotational constants (GHz): 3.003, 0.877, 0.679

O=C(O)CNC(=O)Cc1ccccc1, C10H11NO3:

25
O=C(O)CNC(=O)Cc1ccccc1
C -0.6755 -3.5338 0.6933
C -0.7792 -0.9422 -1.1716
C 1.7457 1.1239 -0.2762
O -1.2255 -1.7945 -1.9388
H -0.4496 3.8530 1.3411
H 0.5874 0.0279 -2.4318
C -0.1665 0.3382 -1.7087
C -0.3646 2.2563 -0.0878
H 3.3115 1.8346 1.0039
H -0.9576 0.8297 -2.2761
O -0.3917 -3.9466 -0.5426
H -0.7632 -3.3130 -1.1931
H 1.9060 3.5824 2.0507
H 2.3626 0.3603 -0.7324
C 0.1672 3.0876 0.8924
H -1.3944 2.3791 -0.3983
N -0.8147 -1.1028 0.1620
C 1.4910 2.9365 1.2904
O -0.3400 -4.1460 1.6697
H -1.6425 -2.0190 1.8272
H -0.3890 -0.4035 0.7454
C 0.4184 1.2662 -0.6824
C -1.4782 -2.2377 0.7781
H -2.4382 -2.3901 0.2825
C 2.2805 1.9538 0.7029

Harmonic vibrations (cm^-1): 19, 28, 57, 82, 93, 178, 215, 254, 304, 324, 360, 410, 445, 487, 491, 580, 613, 622, 629, 648, 714, 760, 787, 839, 864, 865, 873, 918, 938, 939, 993, 1011, 1019, 1037, 1051, 1102, 1111, 1175, 1201, 1207, 1231, 1248, 1308, 1319, 1332, 1333, 1364, 1380, 1453, 1465, 1474, 1489, 1535, 1573, 1632, 1655, 1696, 1836, 3063, 3065, 3112, 3164, 3174, 3176, 3191, 3201, 3212, 3432, 3630
Zero-point energy: 5.455 eV
Entropy at 298.15 K (vibrations below 60 cm^-1 counted as 60): 470.0 J/(mol K)
Rotational constants (GHz): 1.324, 0.360, 0.326